## Proton affinities (computed, isolated molecules, 298.15 K, from a machine-learned potential, ±2 kJ/mol)

### C=COCC=CC(F)F

ion formed: atom; proton affinity (kJ/mol)
C=C[OH+]CC=CC(F)F: O; 780.6

### [N-]=[N+]=Nc1ccc(C(=O)O)cc1

[N-]=[N+]=Nc1ccc(C(O)=[OH+])cc1: O; 831.7

### C=CC1CCCC(C(C)(C)C)O1

C=CC1CCCC(C(C)(C)C)[OH+]1: O; 862.0

### CNC(COc1cnno1)C(=O)Oc1nnc(Br)[nH]1

CNC(COc1cnno1)C(=O)Oc1n[nH+]c(Br)[nH]1: N; 940.8
C[NH2+]C(COc1cnno1)C(=O)Oc1nnc(Br)[nH]1: N; 908.2
CNC(COc1cnno1)C(=O)Oc1[nH]c(Br)n[nH+]1: N; 907.3
CNC(COc1c[nH+]no1)C(=O)Oc1nnc(Br)[nH]1: N; 857.4
CNC(COc1cn[nH+]o1)C(=O)Oc1nnc(Br)[nH]1: N; 842.2

### C=CC(Br)NC=COc1ccccc1

C=CC(Br)[NH2+]C=COc1ccccc1: N; 895.0

### CCn1ncc(N(C)COC2CCCCC2C#Cn2cnnc2)n1

CCn1ncc(N(C)COC2CCCCC2C#Cn2cn[nH+]c2)n1: N; 957.3
CCn1ncc([NH+](C)COC2CCCCC2C#Cn2cnnc2)n1: N; 913.3
CCn1ncc(N(C)COC2CCCCC2C#Cn2cnnc2)[nH+]1: N; 911.3
CCn1ncc(N(C)C[OH+]C2CCCCC2C#Cn2cnnc2)n1: O; 872.3

### C[SiH2]c1ccncc1

C[SiH2]c1cc[nH+]cc1: N; 942.9